# Conformers of C=C[C@H](OC=N)[Si](C)(C)C, computed (gas phase, atoms numbered as in the SMILES, hydrogens last, machine-learned potential, ±0.4 kJ/mol)

conformer: shape | relative energy (kJ/mol)
- 1: C1-C2-C3-O4 8°; C2-C3-O4-C5 137°; C3-O4-C5-N6 2°; C2-C3-Si7-C8 -60° | 0.0
- 2: C1-C2-C3-O4 -141°; C2-C3-O4-C5 141°; C3-O4-C5-N6 2°; C2-C3-Si7-C8 168° | 1.5
- 3: C1-C2-C3-O4 -134°; C2-C3-O4-C5 86°; C3-O4-C5-N6 3°; C2-C3-Si7-C8 58° | 2.4
- 4: C1-C2-C3-O4 -146°; C2-C3-O4-C5 72°; C3-O4-C5-N6 -1°; C2-C3-Si7-C8 57° | 8.0
- 5: C1-C2-C3-O4 9°; C2-C3-O4-C5 -83°; C3-O4-C5-N6 -2°; C2-C3-Si7-C8 162° | 10.8